Acidities, calculated (isolated molecules, 298.15 K, machine-learned potential, ±3 kJ/mol):

COC(=O)c1cc2nn[nH]c2nc1Cl:

ion formed: atom; deprotonation enthalpy (kJ/mol)
- COC(=O)c1cc2nn[n-]c2nc1Cl: N; 1352

COC(=O)c1cc[nH]c1:

- COC(=O)c1cc[n-]c1: N; 1447

COC(=O)c1ccc(C(=O)C2CC(Cl)(OC(C)Br)CN2)cc1:

- COC(=O)c1ccc(C(=O)[C-]2CC(Cl)(OC(C)Br)CN2)cc1: C; 1460
- COC(=O)c1ccc(C(=O)C2CC(Cl)(OC(C)Br)C[N-]2)cc1: N; 1499

COC(=O)c1ccc(Cc2cc(C)[nH]c2OCC(C)=O)cc1:

- [CH2-]C(=O)COc1[nH]c(C)cc1Cc1ccc(C(=O)OC)cc1: C; 1444
- COC(=O)c1ccc(Cc2cc(C)[nH]c2O[CH-]C(C)=O)cc1: C; 1448

COC(=O)c1ccc(NC(=O)C2CCCNC2)cc1:

- COC(=O)c1ccc([N-]C(=O)C2CCCNC2)cc1: N; 1409
- COC(=O)c1ccc(NC(=O)[C-]2CCCNC2)cc1: C; 1501
- COC(=O)c1ccc(NC(=O)C2CCC[N-]C2)cc1: N; 1572

COC(=O)c1ccc(NC(=O)c2ncon2)cc1C(F)(F)F:

- COC(=O)c1ccc([N-]C(=O)c2ncon2)cc1C(F)(F)F: N; 1384